# Enthalpies of isomers of C14H12BrF3NPS (computed, gas phase, 298.15 K, ±0.013 eV)

isomer	enthalpy above the lowest of these (eV)
C[P@](C/N=C\c1ccccc1)c1csc(C(F)(F)F)c1Br	0.218
C[P@](C/N=C/c1ccccc1)c1csc(C(F)(F)F)c1Br	0.000